# Computed geometry (isolated molecules, Å, at the energy minimum)

## CC(C)(C)c1cn(CO)cn1, C8H14N2O

Rotational constants (GHz): 2.373, 0.619, 0.568

25
C8H14N2O
C 0.09 0.91 -2.45
C -0.50 1.04 -1.04
C -0.00 2.32 -0.40
C -2.02 1.05 -1.14
C -0.07 -0.15 -0.23
C 0.69 -0.20 0.91
N 0.80 -1.53 1.24
C 1.48 -2.09 2.38
O 0.85 -1.77 3.59
C 0.11 -2.22 0.29
N -0.43 -1.43 -0.61
H -0.24 1.74 -3.07
H -0.23 -0.02 -2.91
H 1.18 0.92 -2.42
H -0.32 3.18 -0.99
H -0.42 2.44 0.61
H 1.08 2.34 -0.33
H -2.39 0.13 -1.58
H -2.35 1.89 -1.75
H -2.47 1.16 -0.15
H 1.14 0.57 1.51
H 1.53 -3.17 2.22
H 2.48 -1.68 2.45
H -0.04 -2.12 3.58
H 0.04 -3.30 0.31

## C=CC/C=C/[C@@H](C=O)C(C)=O, C9H12O2

Rotational constants (GHz): 1.751, 0.478, 0.416

23
C9H12O2
C -1.10 2.84 -3.13
C -0.21 2.08 -2.51
C -0.04 2.03 -1.01
C -0.31 0.65 -0.48
C 0.59 -0.09 0.17
C 0.31 -1.47 0.69
C 1.21 -2.47 -0.01
O 0.79 -3.34 -0.74
C 0.61 -1.49 2.19
C -0.57 -1.63 3.11
O 1.75 -1.38 2.58
H -1.77 3.49 -2.58
H -1.19 2.84 -4.21
H 0.44 1.43 -3.08
H -0.73 2.74 -0.55
H 0.98 2.32 -0.74
H -1.30 0.25 -0.67
H 1.59 0.30 0.36
H -0.73 -1.75 0.49
H 2.29 -2.35 0.19
H -1.30 -0.85 2.88
H -0.25 -1.56 4.14
H -1.06 -2.59 2.93

## C=CC/C=C\[C@@H](C=O)C(C)=O, C9H12O2

Rotational constants (GHz): 1.686, 0.772, 0.623

23
C9H12O2
C -0.47 2.77 -0.59
C -0.27 1.92 -1.60
C -0.92 0.57 -1.71
C 0.12 -0.52 -1.71
C 0.36 -1.37 -0.71
C -0.42 -1.39 0.57
C -0.13 -2.62 1.41
O 0.83 -3.34 1.25
C -0.12 -0.19 1.49
C 1.31 0.23 1.62
O -1.03 0.35 2.08
H 0.02 3.73 -0.55
H -1.14 2.52 0.23
H 0.41 2.20 -2.40
H -1.49 0.52 -2.64
H -1.62 0.44 -0.88
H 0.75 -0.58 -2.60
H 1.16 -2.09 -0.80
H -1.49 -1.36 0.41
H -0.85 -2.80 2.23
H 1.43 0.86 2.50
H 1.59 0.80 0.73
H 1.97 -0.64 1.67

## C=CC(C=C)O/C=C/C(C)=O, C9H12O2

Rotational constants (GHz): 1.951, 0.559, 0.462

23
C9H12O2
C -2.95 -2.02 -0.47
C -1.70 -2.12 -0.93
C -0.57 -1.21 -0.56
C 0.54 -1.99 0.09
C 1.72 -2.21 -0.48
O -1.08 -0.21 0.32
C -0.36 0.91 0.49
C 0.81 1.25 -0.08
C 1.47 2.53 0.19
C 0.84 3.51 1.16
O 2.52 2.80 -0.36
H -3.23 -1.24 0.22
H -3.70 -2.73 -0.78
H -1.43 -2.91 -1.62
H -0.19 -0.72 -1.47
H 0.29 -2.40 1.06
H 1.96 -1.80 -1.45
H 2.47 -2.82 0.01
H -0.86 1.57 1.19
H 1.34 0.59 -0.75
H 0.77 3.07 2.15
H 1.47 4.39 1.20
H -0.16 3.79 0.84

## CC(=O)/C=C\[C@@H](O)C#N, C6H7NO2

Rotational constants (GHz): 2.425, 1.253, 1.129

16
C6H7NO2
C 0.29 -0.98 -2.31
C 0.43 -0.62 -0.86
O 1.50 -0.26 -0.40
C -0.79 -0.74 -0.04
C -1.03 -0.08 1.11
C -0.09 0.89 1.80
O 1.11 0.31 2.23
C 0.13 2.07 0.93
N 0.27 2.99 0.25
H -0.05 -2.01 -2.41
H 1.25 -0.86 -2.82
H -0.46 -0.34 -2.78
H -1.57 -1.38 -0.43
H -1.98 -0.25 1.60
H -0.58 1.25 2.70
H 1.56 0.01 1.42

## C=CCCC(=O)C(F)(F)F, C6H7F3O

Rotational constants (GHz): 2.691, 0.670, 0.658

17
C6H7F3O
C -0.76 -1.94 -2.08
C -0.36 -1.56 -0.87
C 0.91 -0.79 -0.62
C 0.64 0.61 -0.08
C 0.09 0.60 1.32
O 0.03 -0.36 2.04
C -0.44 1.96 1.83
F -1.53 2.30 1.14
F 0.48 2.92 1.63
F -0.73 1.93 3.11
H -1.69 -2.49 -2.21
H -0.18 -1.73 -2.96
H -0.96 -1.79 -0.00
H 1.53 -1.33 0.09
H 1.46 -0.70 -1.56
H 1.56 1.20 -0.05
H -0.05 1.16 -0.72